# Computed proton affinities (gas phase, 298.15 K, machine-learned potential, ±2 kJ/mol)

## Oc1cocc1C(F)(F)F

ion formed,atom,proton affinity (kJ/mol)
[OH2+]c1cocc1C(F)(F)F,O,702.6

## COC(=O)C1CCCC1S

ion formed,atom,proton affinity (kJ/mol)
COC(=[OH+])C1CCCC1S,O,875.2
C[OH+]C(=O)C1CCCC1S,O,803.4

## O=C(COC(=O)c1cn[nH]c1)Oc1ncc(OC(F)(F)F)cn1

ion formed,atom,proton affinity (kJ/mol)
O=C(COC(=O)c1cn[nH]c1)Oc1ncc(OC(F)(F)F)c[nH+]1,N,908.8
O=C(COC(=O)c1c[nH][nH+]c1)Oc1ncc(OC(F)(F)F)cn1,N,880.1
O=C(COC(=[OH+])c1cn[nH]c1)Oc1ncc(OC(F)(F)F)cn1,O,870.8
O=C(C[OH+]C(=O)c1cn[nH]c1)Oc1ncc(OC(F)(F)F)cn1,O,785.3

## NC(=O)CNS(=O)(=O)c1cccc([N+](=O)[O-])c1

ion formed,atom,proton affinity (kJ/mol)
NC(=[OH+])CNS(=O)(=O)c1cccc([N+](=O)[O-])c1,O,876.6

## COCCOC(C)=O

ion formed,atom,proton affinity (kJ/mol)
COCCOC(C)=[OH+],O,887.9
COCC[OH+]C(C)=O,O,783.9

## CCC(C)O

ion formed,atom,proton affinity (kJ/mol)
CCC(C)[OH2+],O,802.7